Calculated reaction enthalpies from bond strengths (isolated molecules, 298.15 K, bond dissociation enthalpies in kJ/mol, ±3 kJ/mol)

N#Cc1cc2ccc(Cc3ccccc3)cc2o1 + C -> CCc1ccc2cc(C#N)oc2c1 + c1ccccc1; broken C-C in N#Cc1cc2ccc(Cc3ccccc3)cc2o1 376, C-H in C 438; formed C-C in CCc1ccc2cc(C#N)oc2c1 321, C-H in c1ccccc1 471; ΔH 814 - 792 = 22 kJ/mol

N#Cc1cc2ccc(S)cc2o1 + C -> Cc1cc2ccc(S)cc2o1 + C#N; broken C-C in N#Cc1cc2ccc(S)cc2o1 577, C-H in C 438; formed C-C in Cc1cc2ccc(S)cc2o1 476, C-H in C#N 528; ΔH 1015 - 1004 = 11 kJ/mol